## Proton affinities (computed, isolated molecules, 298.15 K, from a machine-learned potential, ±0.02 eV)

### ON=Cc1cnccn1

| ion formed | atom | proton affinity (eV) |
| --- | --- | --- |
| ON=Cc1cncc[nH+]1 | N | 9.270 |
| ON=Cc1c[nH+]ccn1 | N | 9.196 |
| O[NH+]=Cc1cnccn1 | N | 9.118 |

### CSC(O)CCl

| ion formed | atom | proton affinity (eV) |
| --- | --- | --- |
| C[SH+]C(O)CCl | S | 8.514 |
| CSC([OH2+])CCl | O | 8.102 |